# Dissociation curves, calculated (gas phase, molecules kept rigid in the shapes that they have in contact, zero with the same shapes far apart, ±0.1 kcal/mol)

## CN(CS)N=O and Oc1ccccc1, O···H

distance (Å): interaction energy (kcal/mol)
1.53: -4.2
1.73: -8.2
1.93: -9.1
2.13: -8.6
2.33: -7.6
2.63: -5.9
2.93: -4.5
3.43: -2.7
3.93: -1.7
4.93: -0.7
5.93: -0.3
7.93: -0.1

## C1O[C@@H]1N1CC1 and CC, C···C

3.22: -0.8
3.42: -2.0
3.62: -2.2
3.82: -2.1
4.02: -1.8
4.32: -1.3
4.62: -1.0
5.12: -0.5
5.62: -0.3
6.62: -0.1
7.62: -0.1
9.62: 0.0

## NC1CCC1 and CS, N···S

3.18: -2.4
3.38: -4.0
3.58: -4.4
3.78: -4.1
3.98: -3.7
4.28: -2.9
4.58: -2.2
5.08: -1.3
5.58: -0.8
6.58: -0.3
7.58: -0.2
9.58: -0.1